Distorted molecules, calculated positions (Å) and forces (meV/Å, ±9). Atoms in the order of the SMILES, hydrogens last

**O=[N+]([O-])c1ccc(C2=CCCS2(=O)=O)cc1**

Energy above the relaxed shape: 489 meV

atom x y z Fx Fy Fz
O1 -1.791 4.801 1.202 -656 298 22
N2 -2.468 3.851 0.824 5109 -1222 131
O3 -3.621 3.790 0.653 -3611 351 -348
C4 -1.647 2.566 0.536 -2767 1710 666
C5 -2.414 1.478 0.160 2901 231 196
C6 -1.657 0.360 -0.079 -1407 -2397 -704
C7 -0.286 0.293 0.086 929 -497 395
C8 0.464 -0.964 -0.136 -511 1152 30
C9 0.039 -2.212 -0.026 107 -1002 630
C10 1.049 -3.308 -0.277 87 87 -85
C11 2.209 -2.675 -1.028 465 498 583
S12 2.163 -0.898 -0.598 298 -1143 -1697
O13 2.321 -0.145 -1.817 -63 84 640
O14 3.014 -0.635 0.521 -85 201 318
C15 0.392 1.411 0.539 662 713 -256
C16 -0.317 2.579 0.770 1346 484 -70
H17 -3.436 1.543 0.049 -1870 36 -238
H18 -2.172 -0.570 -0.408 398 788 199
H19 -0.923 -2.481 0.394 -77 162 -280
H20 0.620 -4.102 -0.879 -166 -146 -27
H21 1.382 -3.759 0.660 -120 109 15
H22 2.071 -2.730 -2.096 -42 105 -284
H23 3.200 -3.054 -0.761 -244 90 1
H24 1.478 1.463 0.627 -329 -365 124
H25 0.202 3.499 1.044 -356 -330 37

**NC/C=C/C=N/Cc1ccccc1**

Energy above the relaxed shape: 5065 meV

atom x y z Fx Fy Fz
N1 -0.813 -5.122 -2.337 750 -4172 155
C2 -0.521 -4.416 -1.071 4091 -4211 688
C3 -0.663 -3.012 -1.270 -8774 -2783 -1436
C4 -0.010 -2.014 -0.980 9040 5331 4179
C5 -0.240 -0.515 -0.937 -8627 -8814 -4116
N6 0.561 0.302 -0.743 5366 6325 3009
C7 0.019 1.648 -0.782 7445 1013 -121
C8 0.351 2.470 0.465 -1772 -2429 -1927
C9 1.502 2.301 1.153 1832 1401 571
C10 1.704 3.064 2.273 809 1991 1700
C11 0.656 3.980 2.702 846 -2628 1344
C12 -0.638 3.932 2.206 4478 -2831 -3409
C13 -0.676 3.117 1.021 -5728 2186 435
H14 -0.578 -6.336 -2.235 -802 4848 -223
H15 -0.122 -4.803 -3.014 -107 -252 -8
H16 -1.060 -4.939 -0.289 -1058 827 91
H17 0.564 -4.743 -0.655 -1606 1264 -1062
H18 -1.769 -2.765 -1.486 1338 -440 -420
H19 1.058 -2.322 -0.489 -2006 1130 -1244
H20 -1.297 -0.276 -1.385 1148 -216 1091
H21 0.610 2.014 -1.668 226 578 884
H22 -0.844 1.762 -1.229 -5397 65 -949
H23 2.294 1.807 0.694 1156 -1221 -401
H24 2.734 3.130 2.864 -2437 -455 -1440
H25 0.779 4.220 3.731 276 1424 548
H26 -1.350 4.562 2.526 -2699 1586 1128
H27 -1.733 2.983 0.508 2211 482 930

**C#CCCC(=O)/C=C(/O)c1ccc([N+](=O)[O-])cc1**

Energy above the relaxed shape: 11723 meV

atom x y z Fx Fy Fz
C1 -3.603 5.444 -0.202 4312 -9283 2398
C2 -3.015 4.339 0.218 -2523 6437 -2017
C3 -2.339 3.128 0.561 -2479 -5177 -5519
C4 -1.285 2.440 -0.722 -12200 25254 -2765
C5 -0.804 1.397 -0.547 10798 -21547 6639
O6 -0.913 0.717 0.609 201 2142 -4506
C7 0.155 1.006 -1.642 -1665 -9198 9828
C8 0.751 -0.221 -1.643 3253 911 -29
O9 1.581 -0.491 -2.768 -316 -900 982
C10 1.115 -1.193 -0.515 -3757 1809 -3357
C11 1.448 -0.822 0.778 3042 1799 914
C12 1.868 -1.801 1.650 -2770 -1638 554
C13 1.398 -3.116 1.342 2503 1874 6346
N14 1.512 -4.403 2.579 787 3248 -7193
O15 1.456 -5.502 1.954 355 1387 3908
O16 2.086 -3.789 3.449 -79 -3112 2111
C17 1.232 -3.341 0.122 -6215 -8210 -7200
C18 0.767 -2.481 -0.890 3484 656 2836
H19 -3.804 6.411 -0.049 -977 3096 53
H20 -3.137 2.154 0.442 1920 2746 1124
H21 -1.693 2.964 1.322 1232 291 2973
H22 -0.692 3.389 -1.072 165 -1796 978
H23 -1.955 2.677 -1.580 13 -1220 23
H24 0.236 1.558 -2.341 991 6957 -9112
H25 2.178 -1.281 -2.595 -1322 1514 5
H26 1.776 0.228 1.106 -1061 -1488 -1076
H27 2.096 -1.619 2.651 753 714 1295
H28 0.718 -4.494 -0.097 1968 2651 670
H29 0.476 -2.864 -1.827 -414 85 -864